Electron affinities of radicals, calculated (isolated molecules, 298.15 K, ±1.9 kJ/mol)

radical: anion | electron affinity (kJ/mol)
- [O]B(O)CCCCO: [O-]B(O)CCCCO | 309.6
- [O]CCCCC1CC1: [O-]CCCCC1CC1 | 181.6
- [O]CCCCCl: [O-]CCCCCl | 210.7
- [O]CCCCF: [O-]CCCCF | 201.6
- [O]CCCF: [O-]CCCF | 199.5
- OCCC[S]: OCCC[S-] | 235.4
- [O]CCCc1ccc(F)cc1: [O-]CCCc1ccc(F)cc1 | 212.9
- [O]CCCc1ccncc1: [O-]CCCc1ccncc1 | 219.5
- [O]CCCl: [O-]CCCl | 221.7
- [O]CCOC(F)(F)F: [O-]CCOC(F)(F)F | 231.1
- [O]CCc1ccccc1: [O-]CCc1ccccc1 | 198.8